Isomers (calculated, isolated molecules, 298.15 K):

C13H14ClN3OS (±1.2 kJ/mol)

isomer,enthalpy above the lowest of these (kJ/mol)
O=C(C[C@H]1CCS[C@H](Cl)C1)c1nc2ncccc2[nH]1,0
O=C(C[C@H]1CCS[C@@H](Cl)C1)c1nc2ncccc2[nH]1,8

C7H14NOP (±0.8 kJ/mol)

isomer,enthalpy above the lowest of these (kJ/mol)
CN(/C=C/C=O)CP(C)C,0
CN(/C=C\C=O)CP(C)C,19

C7H11NO3 (±0.9 kJ/mol)

isomer,enthalpy above the lowest of these (kJ/mol)
CC(=O)OC/C=C\CC(N)=O,0
CC(=O)OC/C=C/CC(N)=O,1

C8H19NSi2 (±0.9 kJ/mol)

isomer,enthalpy above the lowest of these (kJ/mol)
C=C[C@H]([SiH3])N/C=C/[Si](C)(C)C,0
C=C[C@H]([SiH3])N/C=C\[Si](C)(C)C,7

C7H14ClN (±0.8 kJ/mol)

isomer,enthalpy above the lowest of these (kJ/mol)
NC[C@H]1CCCC[C@H]1Cl,0
NC[C@H]1CCCC[C@@H]1Cl,1

C5H8N2O2 (±1.7 kJ/mol)

isomer,enthalpy above the lowest of these (kJ/mol)
CNc1coc(CO)n1,0
CO[C@H](C)c1nnco1,56
CCOCc1ncon1,90
NCc1ccc(NO)o1,155
COc1[nH]ccc1NO,176
O/N=C/N1[C@H]2CCO[C@H]21,233

C11H14NO2P (±1 kJ/mol)

isomer,enthalpy above the lowest of these (kJ/mol)
CP(C)/C=N\OC(=O)Cc1ccccc1,0
CP(C)/C=N/OC(=O)Cc1ccccc1,2

C10H12O (±0.9 kJ/mol)

isomer,enthalpy above the lowest of these (kJ/mol)
CO[C@H]1C[C@@H]1c1ccccc1,0
CO[C@H]1C[C@H]1c1ccccc1,2